## Interaction energies (calculated, isolated molecules, molecules kept rigid in the shapes that they have in contact, zero with the same shapes far apart, ±0.1 kcal/mol)

### N#CC/C=N/O and ethane (CC), C···C

distance (Å),interaction energy (kcal/mol)
2.99,-0.8
3.19,-1.9
3.39,-2.1
3.59,-2.0
3.79,-1.7
4.09,-1.2
4.39,-0.9
4.89,-0.5
5.39,-0.3
6.39,-0.1
7.39,0.0
9.39,0.0

### CC1C=CC=C1 and acetone (CC(C)=O), C···C

distance (Å),interaction energy (kcal/mol)
2.95,-2.1
3.15,-4.0
3.35,-4.4
3.55,-4.2
3.75,-3.7
4.05,-2.9
4.35,-2.2
4.85,-1.3
5.35,-0.8
6.35,-0.4
7.35,-0.2
9.35,-0.1

### chloride ([Cl-]) and isobutane (CC(C)C), Cl···H

distance (Å),interaction energy (kcal/mol)
2.38,-6.0
2.58,-7.4
2.78,-7.7
2.98,-7.5
3.18,-6.9
3.48,-5.9
3.78,-4.9
4.28,-3.4
4.78,-2.4
5.78,-1.2
6.78,-0.5
8.78,-0.2

### bromomethane (CBr) and naphthalene (c1ccc2ccccc2c1), Br···C

distance (Å),interaction energy (kcal/mol)
3.42,-2.4
3.62,-4.2
3.82,-4.6
4.02,-4.4
4.22,-3.9
4.52,-3.1
4.82,-2.4
5.32,-1.5
5.82,-1.0
6.82,-0.4
7.82,-0.2
9.82,-0.1

### O=C(O)CNBr and N-methylacetamide (CNC(C)=O), H···O

distance (Å),interaction energy (kcal/mol)
1.46,-4.7
1.66,-9.8
1.86,-10.9
2.06,-10.3
2.26,-9.1
2.56,-7.2
2.86,-5.6
3.36,-3.8
3.86,-2.6
4.86,-1.4
5.86,-0.8
7.86,-0.4

### ClC[C@@H]1CO1 and chlorobenzene (Clc1ccccc1), C···Cl

distance (Å),interaction energy (kcal/mol)
3.46,-2.8
3.66,-4.6
3.86,-5.0
4.06,-4.8
4.26,-4.3
4.56,-3.4
4.86,-2.6
5.36,-1.7
5.86,-1.1
6.86,-0.4
7.86,-0.2
9.86,-0.1